# Calculated proton affinities (isolated molecules, 298.15 K, ±0.5 kcal/mol)

## CC(=O)c1cocc1Cc1ccccc1

ion formed: atom; proton affinity (kcal/mol)
CC(=[OH+])c1cocc1Cc1ccccc1: O; 213.8

## O=C(O)C1C2CC21

OC(=[OH+])C1C2CC21: O; 193.8

## CC12CCCCCC1C(C#N)C2

CC12CCCCCC1C(C#[NH+])C2: N; 198.0

## CC(=O)OC1(OCC#N)CNCSC1C=NO

CC(=O)OC1(OCC#N)C[NH2+]CSC1C=NO: N; 220.3
CC(=O)OC1(OCC#N)CNCSC1C=[NH+]O: N; 212.0
CC(=O)OC1(OCC#N)CNC[SH+]C1C=NO: S; 203.7
CC(=O)OC1(OCC#[NH+])CNCSC1C=NO: N; 194.8

## COC=CC(=O)OCCN

COC=CC(=O)OCC[NH3+]: N; 230.2

## NC(=O)c1nccc(F)n1

NC(=O)c1nc(F)cc[nH+]1: N; 215.6
NC(=[OH+])c1nccc(F)n1: O; 214.7
NC(=O)c1nccc(F)[nH+]1: N; 209.6

## CN(C)c1cc(Br)oc1-c1ccccc1

C[NH+](C)c1cc(Br)oc1-c1ccccc1: N; 223.7

## NC(=O)C1CCN(C=O)C(=O)C1

NC(=O)C1CCN(C=O)C(=[OH+])C1: O; 212.9
NC(=O)C1CCN(C=[OH+])C(=O)C1: O; 211.5
NC(=[OH+])C1CCN(C=O)C(=O)C1: O; 204.1

## CC(=O)OCC(=O)NCCc1ccccc1

CC(=O)OCC(=[OH+])NCCc1ccccc1: O; 220.9